Effects of one substituent (calculated, gas phase, 298.15 K, machine-learned potential, ±0.5 kcal/mol)

Bond dissociation enthalpy:

substituent: molecule, product, bond dissociation enthalpy (kcal/mol)
2-furyl: FCC(Cl)CCc1ccco1, FCC(Cl)C[CH]c1ccco1 + [H], 86.1
phenyl: FCC(Cl)CCc1ccccc1, FCC(Cl)C[CH]c1ccccc1 + [H], 88.8
ethynyl: C#CCCC(Cl)CF, C#C[CH]CC(Cl)CF + [H], 89.3
dimethylamino: CN(C)CCC(Cl)CF, CN(C)[CH]CC(Cl)CF + [H], 92.0
methylsulfonyl: CS(=O)(=O)CCC(Cl)CF, CS(=O)(=O)[CH]CC(Cl)CF + [H], 100.7
H: CCC(Cl)CF, [CH2]CC(Cl)CF + [H], 102.1
trifluoromethyl: FCC(Cl)CCC(F)(F)F, FCC(Cl)C[CH]C(F)(F)F + [H], 102.6

carboxy: CC(=O)Nc1ncccc1C(=O)O, CC(=O)Nc1n[c]ccc1C(=O)O + [H], 107.0
4-aminophenyl: CC(=O)Nc1ncccc1-c1ccc(N)cc1, CC(=O)Nc1n[c]ccc1-c1ccc(N)cc1 + [H], 107.1
formyl: CC(=O)Nc1ncccc1C=O, CC(=O)Nc1n[c]ccc1C=O + [H], 107.1
methylthio: CSc1cccnc1NC(C)=O, CSc1cc[c]nc1NC(C)=O + [H], 107.7
methylsulfonyl: CC(=O)Nc1ncccc1S(C)(=O)=O, CC(=O)Nc1n[c]ccc1S(C)(=O)=O + [H], 107.7
4-chlorophenyl: CC(=O)Nc1ncccc1-c1ccc(Cl)cc1, CC(=O)Nc1n[c]ccc1-c1ccc(Cl)cc1 + [H], 107.8
ethynyl: C#Cc1cccnc1NC(C)=O, C#Cc1cc[c]nc1NC(C)=O + [H], 107.8
trifluoromethyl: CC(=O)Nc1ncccc1C(F)(F)F, CC(=O)Nc1n[c]ccc1C(F)(F)F + [H], 107.9
silyl: CC(=O)Nc1ncccc1[SiH3], CC(=O)Nc1n[c]ccc1[SiH3] + [H], 107.9
vinyl: C=Cc1cccnc1NC(C)=O, C=Cc1cc[c]nc1NC(C)=O + [H], 107.9
H: 2-acetamidopyridine (CC(=O)Nc1ccccn1), CC(=O)Nc1ccc[c]n1 + [H], 108.0
methyl: CC(=O)Nc1ncccc1C, CC(=O)Nc1n[c]ccc1C + [H], 108.2
propargyl: C#CCc1cccnc1NC(C)=O, C#CCc1cc[c]nc1NC(C)=O + [H], 108.4
acetoxy: CC(=O)Nc1ncccc1OC(C)=O, CC(=O)Nc1n[c]ccc1OC(C)=O + [H], 108.5
oxiranyl: CC(=O)Nc1ncccc1C1CO1, CC(=O)Nc1n[c]ccc1C1CO1 + [H], 108.5
methoxy: COc1cccnc1NC(C)=O, COc1cc[c]nc1NC(C)=O + [H], 109.0

Deprotonation enthalpy:

substituent: molecule, product, deprotonation enthalpy (kcal/mol)
cyano: COC(=O)c1cccc(C(=O)NCC#N)c1, COC(=O)c1cccc(C(=O)[N-]CC#N)c1, 334.2
carbamoyl: COC(=O)c1cccc(C(=O)NCC(N)=O)c1, COC(=O)c1cccc(C(=O)[N-]CC(N)=O)c1, 337.9
trifluoromethyl: COC(=O)c1cccc(C(=O)NCC(F)(F)F)c1, COC(=O)c1cccc(C(=O)[N-]CC(F)(F)F)c1, 338.0
chloro: COC(=O)c1cccc(C(=O)NCCl)c1, COC(=O)c1cccc(C(=O)[N-]CCl)c1, 339.0
hydroxymethyl: COC(=O)c1cccc(C(=O)NCCO)c1, COC(=O)c1cccc(C(=O)[N-]CCO)c1, 341.1
mercapto: COC(=O)c1cccc(C(=O)NCS)c1, COC(=O)c1cccc(C(=O)[N-]CS)c1, 341.6
acetamido: COC(=O)c1cccc(C(=O)NCNC(C)=O)c1, COC(=O)c1cccc(C(=O)[N-]CNC(C)=O)c1, 342.2
acetyl: COC(=O)c1cccc(C(=O)NCC(C)=O)c1, COC(=O)c1cccc(C(=O)[N-]CC(C)=O)c1, 342.3
formyl: COC(=O)c1cccc(C(=O)NCC=O)c1, COC(=O)c1cccc(C(=O)[N-]CC=O)c1, 343.0
hydroxy: COC(=O)c1cccc(C(=O)NCO)c1, COC(=O)c1cccc(C(=O)[N-]CO)c1, 343.3
acetoxy: COC(=O)c1cccc(C(=O)NCOC(C)=O)c1, COC(=O)c1cccc(C(=O)[N-]COC(C)=O)c1, 344.5
methylthio: COC(=O)c1cccc(C(=O)NCSC)c1, COC(=O)c1cccc(C(=O)[N-]CSC)c1, 345.0
methoxycarbonyl: COC(=O)CNC(=O)c1cccc(C(=O)OC)c1, COC(=O)C[N-]C(=O)c1cccc(C(=O)OC)c1, 345.7
vinyl: C=CCNC(=O)c1cccc(C(=O)OC)c1, C=CC[N-]C(=O)c1cccc(C(=O)OC)c1, 347.2
dimethylamino: COC(=O)c1cccc(C(=O)NCN(C)C)c1, COC(=O)c1cccc(C(=O)[N-]CN(C)C)c1, 347.3
tert-butyl: COC(=O)c1cccc(C(=O)NCC(C)(C)C)c1, COC(=O)c1cccc(C(=O)[N-]CC(C)(C)C)c1, 347.6
cyclopropyl: COC(=O)c1cccc(C(=O)NCC2CC2)c1, COC(=O)c1cccc(C(=O)[N-]CC2CC2)c1, 347.8
isopropyl: COC(=O)c1cccc(C(=O)NCC(C)C)c1, COC(=O)c1cccc(C(=O)[N-]CC(C)C)c1, 348.4
ethyl: CCCNC(=O)c1cccc(C(=O)OC)c1, CCC[N-]C(=O)c1cccc(C(=O)OC)c1, 348.9
methyl: CCNC(=O)c1cccc(C(=O)OC)c1, CC[N-]C(=O)c1cccc(C(=O)OC)c1, 349.6